## Geometry, computed (gas phase, Å, at the energy minimum)

### C=Cc1cc(Cl)no1, C5H4ClNO

12
C=Cc1cc(Cl)no1 C5H4ClNO
C -0.9123 -1.9069 -1.1141
C -0.7083 -0.5873 -1.0782
C 0.0060 0.0891 -0.0140
C 0.3019 1.4006 0.1920
C 1.0144 1.3764 1.4146
Cl 1.6708 2.7130 2.2388
N 1.1452 0.1748 1.9106
O 0.4999 -0.6535 0.9967
H -0.5457 -2.5528 -0.3298
H -1.4509 -2.3575 -1.9333
H -1.0774 0.0544 -1.8662
H 0.0563 2.2497 -0.4170

Rotational constants (GHz): 7.485, 0.892, 0.797

### O=C(O)[C@@H](Cc1ccccc1)Cc1cccs1, C14H14O2S

31
O=C(O)[C@@H](Cc1ccccc1)Cc1cccs1 C14H14O2S
O 2.0369 0.3506 0.6478
C 1.1000 -0.2384 0.1695
O 1.0109 -1.5773 0.1540
C -0.0902 0.4360 -0.4702
C -0.7998 1.3098 0.5728
C -1.3160 0.5173 1.7417
C -0.5737 0.4168 2.9178
C -1.0354 -0.3489 3.9837
C -2.2456 -1.0251 3.8851
C -2.9926 -0.9326 2.7151
C -2.5287 -0.1667 1.6528
C 0.3992 1.2936 -1.6451
C 1.1049 0.4993 -2.6974
C 2.4521 0.3214 -2.8522
C 2.7786 -0.5565 -3.9231
C 1.6706 -1.0338 -4.5611
S 0.2329 -0.4178 -3.8639
H 1.8101 -1.9103 0.5832
H -0.7692 -0.3373 -0.8304
H -1.6246 1.8230 0.0753
H -0.0958 2.0688 0.9168
H 0.3710 0.9393 2.9946
H -0.4515 -0.4133 4.8912
H -2.6065 -1.6173 4.7140
H -3.9362 -1.4531 2.6317
H -3.1158 -0.0950 0.7454
H 1.0873 2.0458 -1.2572
H -0.4588 1.8188 -2.0679
H 3.1780 0.8023 -2.2132
H 3.7861 -0.8168 -4.2078
H 1.6217 -1.7028 -5.4030

Rotational constants (GHz): 1.070, 0.211, 0.200

### O=C1OC[C@@H](F)[C@@H]1OC(F)(F)F, C5H4F4O3

16
O=C1OC[C@@H](F)[C@@H]1OC(F)(F)F C5H4F4O3
O 0.8943 2.2090 1.4202
C 0.1996 1.2778 1.1631
O -0.6297 0.6851 2.0513
C -1.2942 -0.4413 1.4576
C -1.2112 -0.2194 -0.0393
F -2.2330 0.6264 -0.4301
C 0.0898 0.5473 -0.1796
O 1.2016 -0.3495 -0.2269
C 1.6846 -0.5922 -1.4618
F 0.7486 -1.0971 -2.2749
F 2.1492 0.5079 -2.0467
F 2.6621 -1.4645 -1.3506
H -0.7774 -1.3537 1.7508
H -2.3203 -0.4543 1.8093
H -1.2569 -1.1280 -0.6320
H 0.0930 1.2465 -1.0105

Rotational constants (GHz): 1.520, 0.661, 0.567

### O=C1OC[C@@H](F)[C@H]1OC(F)(F)F, C5H4F4O3

16
O=C1OC[C@@H](F)[C@H]1OC(F)(F)F C5H4F4O3
O 1.3543 -2.2085 0.8559
C 1.0388 -1.0638 0.8871
O 1.6310 -0.1329 1.6712
C 1.0627 1.1658 1.4357
C 0.3476 1.0722 0.1011
F 1.2521 1.2558 -0.9203
C -0.0912 -0.3821 0.1182
O -0.2441 -0.9951 -1.1391
C -1.4628 -0.8641 -1.6929
F -2.4170 -1.4372 -0.9544
F -1.8160 0.4198 -1.8383
F -1.4409 -1.4342 -2.8747
H 1.8700 1.8901 1.4051
H 0.3715 1.4061 2.2431
H -0.4580 1.7907 -0.0194
H -0.9980 -0.4825 0.7215

Rotational constants (GHz): 1.641, 0.670, 0.565

### C=C[C@@H](N/C=C/C=O)N(C)C, C8H14N2O

25
C=C[C@@H](N/C=C/C=O)N(C)C C8H14N2O
C -0.4630 2.9836 -0.5920
C 0.1804 1.9576 -1.1438
C 0.3243 0.5848 -0.5411
N -0.6666 0.3685 0.5005
C -0.4303 -0.1731 1.7194
C 0.7333 -0.6402 2.2304
C 0.7265 -1.1626 3.5788
O 1.6930 -1.6159 4.1612
N 0.3321 -0.4133 -1.5975
C 0.7319 -1.7228 -1.1087
C -0.9368 -0.5004 -2.3013
H -0.9598 2.9006 0.3648
H -0.4879 3.9451 -1.0829
H 0.6900 2.0765 -2.0916
H 1.3010 0.5273 -0.0572
H -1.6023 0.6759 0.3076
H -1.3119 -0.2214 2.3500
H 1.6670 -0.6546 1.6886
H -0.2606 -1.1290 4.0822
H 1.7090 -1.6563 -0.6332
H 0.8072 -2.4061 -1.9527
H 0.0204 -2.1425 -0.3856
H -1.2346 0.4825 -2.6621
H -0.8185 -1.1589 -3.1595
H -1.7437 -0.9052 -1.6741

Rotational constants (GHz): 1.685, 0.586, 0.483

### CCc1cocc1Cc1ccccc1, C13H14O

28
CCc1cocc1Cc1ccccc1 C13H14O
C 2.5511 0.9360 0.2377
C 1.9434 -0.4648 0.2519
C 1.0638 -0.7075 1.4364
C 1.2978 -1.5687 2.4569
O 0.2953 -1.5372 3.3771
C -0.6035 -0.6262 2.9210
C -0.1986 -0.0783 1.7487
C -0.9346 0.9488 0.9469
C -1.1833 0.5254 -0.4825
C -1.7099 -0.7352 -0.7663
C -1.9461 -1.1253 -2.0783
C -1.6531 -0.2606 -3.1293
C -1.1255 0.9953 -2.8570
C -0.8938 1.3833 -1.5404
H 3.1968 1.0694 -0.6293
H 3.1408 1.1091 1.1370
H 1.7752 1.6994 0.1945
H 1.3694 -0.6192 -0.6639
H 2.7419 -1.2083 0.2533
H 2.1021 -2.2527 2.6598
H -1.4757 -0.4742 3.5312
H -1.8899 1.1525 1.4361
H -0.3838 1.8912 0.9429
H -1.9222 -1.4156 0.0484
H -2.3550 -2.1050 -2.2823
H -1.8321 -0.5661 -4.1504
H -0.8915 1.6725 -3.6663
H -0.4790 2.3620 -1.3338

Rotational constants (GHz): 1.236, 0.467, 0.411